**Computed bond strengths (gas phase, 298.15 K, from a machine-learned potential, ±3 kJ/mol)**

O=C(O)CNS(=O)(=O)c1ccccc1:

bond: radicals formed | bond dissociation enthalpy (kJ/mol)
N-S: [NH]CC(=O)O + O=[S](=O)c1ccccc1 | 310.0
C-N: [CH2]C(=O)O + [NH]S(=O)(=O)c1ccccc1 | 356.2
C-H: O=C(O)[CH]NS(=O)(=O)c1ccccc1 + [H] | 357.5
C-S: O=C(O)CN[S](=O)=O + [c]1ccccc1 | 358.4
C-C: O=[C]O + [CH2]NS(=O)(=O)c1ccccc1 | 366.6
N-H: O=C(O)C[N]S(=O)(=O)c1ccccc1 + [H] | 438.8
C-O: O=[C]CNS(=O)(=O)c1ccccc1 + [OH] | 460.7
O-H: [O]C(=O)CNS(=O)(=O)c1ccccc1 + [H] | 466.4
C-H: O=C(O)CNS(=O)(=O)c1cc[c]cc1 + [H] | 473.0
C-H: O=C(O)CNS(=O)(=O)c1c[c]ccc1 + [H] | 473.5
C-H: O=C(O)CNS(=O)(=O)c1[c]cccc1 + [H] | 479.6

O=C(O)c1cccc(S(=O)(=O)NCC(F)(F)F)c1:

N-S: O=C(O)c1cccc([S](=O)=O)c1 + [NH]CC(F)(F)F | 309.7
C-S: O=C(O)c1c[c]ccc1 + O=[S](=O)NCC(F)(F)F | 354.2
C-N: [NH]S(=O)(=O)c1cccc(C(=O)O)c1 + [CH2]C(F)(F)F | 374.6
C-C: [CH2]NS(=O)(=O)c1cccc(C(=O)O)c1 + F[C](F)F | 390.5
C-H: O=C(O)c1cccc(S(=O)(=O)N[CH]C(F)(F)F)c1 + [H] | 400.8
N-H: O=C(O)c1cccc(S(=O)(=O)[N]CC(F)(F)F)c1 + [H] | 428.0
C-C: O=[C]O + O=S(=O)(NCC(F)(F)F)c1c[c]ccc1 | 445.7
C-O: O=[C]c1cccc(S(=O)(=O)NCC(F)(F)F)c1 + [OH] | 461.0
O-H: [O]C(=O)c1cccc(S(=O)(=O)NCC(F)(F)F)c1 + [H] | 462.0
C-H: O=C(O)c1c[c]cc(S(=O)(=O)NCC(F)(F)F)c1 + [H] | 475.8
C-H: O=C(O)c1[c]ccc(S(=O)(=O)NCC(F)(F)F)c1 + [H] | 479.0
C-H: O=C(O)c1cc[c]c(S(=O)(=O)NCC(F)(F)F)c1 + [H] | 480.8
C-H: O=C(O)c1[c]c(S(=O)(=O)NCC(F)(F)F)ccc1 + [H] | 481.9
C-F: O=C(O)c1cccc(S(=O)(=O)NC[C](F)F)c1 + [F] | 534.0

O=C(O)c1cccc(S(=O)(=O)NCCO)c1:

N-S: O=C(O)c1cccc([S](=O)=O)c1 + [NH]CCO | 312.1
C-C: [CH2]NS(=O)(=O)c1cccc(C(=O)O)c1 + [CH2]O | 351.0
C-S: O=C(O)c1c[c]ccc1 + O=[S](=O)NCCO | 354.0
C-N: [NH]S(=O)(=O)c1cccc(C(=O)O)c1 + [CH2]CO | 383.8
C-H: O=C(O)c1cccc(S(=O)(=O)NC[CH]O)c1 + [H] | 390.5
C-H: O=C(O)c1cccc(S(=O)(=O)N[CH]CO)c1 + [H] | 398.2
C-O: [CH2]CNS(=O)(=O)c1cccc(C(=O)O)c1 + [OH] | 402.2
N-H: O=C(O)c1cccc(S(=O)(=O)[N]CCO)c1 + [H] | 424.6
O-H: [O]CCNS(=O)(=O)c1cccc(C(=O)O)c1 + [H] | 445.2
C-C: O=[C]O + O=S(=O)(NCCO)c1c[c]ccc1 | 445.6
C-O: O=[C]c1cccc(S(=O)(=O)NCCO)c1 + [OH] | 461.0
O-H: [O]C(=O)c1cccc(S(=O)(=O)NCCO)c1 + [H] | 461.0
C-H: O=C(O)c1c[c]cc(S(=O)(=O)NCCO)c1 + [H] | 475.1
C-H: O=C(O)c1cc[c]c(S(=O)(=O)NCCO)c1 + [H] | 479.0
C-H: O=C(O)c1[c]ccc(S(=O)(=O)NCCO)c1 + [H] | 479.3
C-H: O=C(O)c1[c]c(S(=O)(=O)NCCO)ccc1 + [H] | 482.7

O=C(O)c1cccc(S(=O)(=O)NCCl)c1:

N-S: O=C(O)c1cccc([S](=O)=O)c1 + [NH]CCl | 311.3
C-Cl: [CH2]NS(=O)(=O)c1cccc(C(=O)O)c1 + [Cl] | 336.4
C-S: O=C(O)c1c[c]ccc1 + O=[S](=O)NCCl | 356.7
C-N: [NH]S(=O)(=O)c1cccc(C(=O)O)c1 + [CH2]Cl | 372.0
C-H: O=C(O)c1cccc(S(=O)(=O)N[CH]Cl)c1 + [H] | 401.8
N-H: O=C(O)c1cccc(S(=O)(=O)[N]CCl)c1 + [H] | 440.7
C-C: O=[C]O + O=S(=O)(NCCl)c1c[c]ccc1 | 445.8
C-O: O=[C]c1cccc(S(=O)(=O)NCCl)c1 + [OH] | 461.1
O-H: [O]C(=O)c1cccc(S(=O)(=O)NCCl)c1 + [H] | 462.2
C-H: O=C(O)c1c[c]cc(S(=O)(=O)NCCl)c1 + [H] | 475.8
C-H: O=C(O)c1cc[c]c(S(=O)(=O)NCCl)c1 + [H] | 478.9
C-H: O=C(O)c1[c]c(S(=O)(=O)NCCl)ccc1 + [H] | 482.3
C-H: O=C(O)c1[c]ccc(S(=O)(=O)NCCl)c1 + [H] | 482.9